Bond lengths and angles (calculated, isolated molecules, atoms numbered as in the SMILES, hydrogens last)

CC(=O)/N=C\c1ccc([N+](=O)[O-])cc1:

bond: length (Å)
- C1-C2: 1.504
- C2=O3: 1.209
- C2-N4: 1.401
- N4=C5: 1.270
- C5-C6: 1.478
- C6:C7: 1.399
- C7:C8: 1.388
- C8:C9: 1.386
- C9-N10: 1.471
- N10=O11: 1.222
- N10-O12: 1.221
- C9:C13: 1.386
- C13:C14: 1.386
- C14:C6: 1.398

angle: value (degrees)
- C1-C2-O3: 124.3
- C1-C2-N4: 113.5
- O3-C2-N4: 122.0
- C2-N4-C5: 125.8
- N4-C5-C6: 129.1
- C5-C6-C7: 123.4
- C5-C6-C14: 117.0
- C7-C6-C14: 119.5
- C6-C7-C8: 120.1
- C7-C8-C9: 118.8
- C8-C9-N10: 118.8
- C8-C9-C13: 122.5
- N10-C9-C13: 118.7
- C9-N10-O11: 117.5

COC(=O)[C@H](NC(=O)c1cnccn1)[C@H](C)[C@H]1CCSC1:

bond: length (Å)
- C1-O2: 1.435
- O2-C3: 1.334
- C3=O4: 1.206
- C3-C5: 1.515
- C5-N6: 1.444
- N6-C7: 1.346
- C7=O8: 1.223
- C7-C9: 1.501
- C9:C10: 1.393
- C10:N11: 1.333
- N11:C12: 1.333
- C12:C13: 1.391
- C13:N14: 1.331
- C5-C15: 1.544
- C15-C16: 1.527
- C15-C17: 1.533
- C17-C18: 1.526
- C18-C19: 1.521
- C19-S20: 1.827
- S20-C21: 1.823
- N14:C9: 1.334
- C21-C17: 1.528

angle: value (degrees)
- C1-O2-C3: 114.5
- O2-C3-O4: 124.3
- O2-C3-C5: 112.3
- O4-C3-C5: 123.4
- C3-C5-N6: 107.2
- C3-C5-C15: 109.6
- N6-C5-C15: 112.4
- C5-N6-C7: 122.2
- N6-C7-O8: 124.7
- N6-C7-C9: 114.1
- O8-C7-C9: 121.2
- C7-C9-C10: 119.5
- C7-C9-N14: 118.4
- C10-C9-N14: 122.1

COC(=O)[C@H](NC(=O)c1cnccn1)[C@H](C)[C@@H]1CCSC1:

bond: length (Å)
- C1-O2: 1.434
- O2-C3: 1.336
- C3=O4: 1.205
- C3-C5: 1.517
- C5-N6: 1.441
- N6-C7: 1.350
- C7=O8: 1.221
- C7-C9: 1.502
- C9:C10: 1.393
- C10:N11: 1.333
- N11:C12: 1.334
- C12:C13: 1.391
- C13:N14: 1.331
- C5-C15: 1.545
- C15-C16: 1.527
- C15-C17: 1.532
- C17-C18: 1.530
- C18-C19: 1.521
- C19-S20: 1.821
- S20-C21: 1.820
- N14:C9: 1.334
- C21-C17: 1.531

angle: value (degrees)
- C1-O2-C3: 114.5
- O2-C3-O4: 123.9
- O2-C3-C5: 111.1
- O4-C3-C5: 124.9
- C3-C5-N6: 108.5
- C3-C5-C15: 114.1
- N6-C5-C15: 113.3
- C5-N6-C7: 121.6
- N6-C7-O8: 124.8
- N6-C7-C9: 114.0
- O8-C7-C9: 121.3
- C7-C9-C10: 119.5
- C7-C9-N14: 118.3
- C10-C9-N14: 122.1